Enthalpies of homolysis, calculated (isolated molecules, 298.15 K, ±0.5 kcal/mol):

COc1ccnnn1:

bond	radicals formed	enthalpy of homolysis (kcal/mol)
C-O	methyl radical, [CH3] + [O]c1ccnnn1	72.1
C-H	[CH2]Oc1ccnnn1 + hydrogen atom, [H]	99.7
C-O	methoxy radical, C[O] + [c]1ccnnn1	105.6
C-H	COc1c[c]nnn1 + hydrogen atom, [H]	109.1
C-H	COc1[c]cnnn1 + hydrogen atom, [H]	112.8

COc1ccoc1F:

bond	radicals formed	enthalpy of homolysis (kcal/mol)
C-O	methyl radical, [CH3] + [O]c1ccoc1F	56.5
C-H	[CH2]Oc1ccoc1F + hydrogen atom, [H]	98.1
C-O	methoxy radical, C[O] + Fc1[c]cco1	103.3
C-H	COc1c[c]oc1F + hydrogen atom, [H]	120.6
C-H	COc1[c]coc1F + hydrogen atom, [H]	120.7
C-F	COc1[c]occ1 + fluorine atom, [F]	127.8

COc1cn[nH]n1:

bond	radicals formed	enthalpy of homolysis (kcal/mol)
C-O	methyl radical, [CH3] + [O]c1cn[nH]n1	66.6
C-H	[CH2]Oc1cn[nH]n1 + hydrogen atom, [H]	98.9
N-H	COC1=N[N]N=C1 + hydrogen atom, [H]	99.3
C-O	methoxy radical, C[O] + [c]1cn[nH]n1	108.6
C-H	COc1[c]n[nH]n1 + hydrogen atom, [H]	120.9

COc1cnc(CN)o1:

bond	radicals formed	enthalpy of homolysis (kcal/mol)
C-O	methyl radical, [CH3] + NCc1ncc([O])o1	46.4
C-N	[CH2]c1ncc(OC)o1 + amino radical, [NH2]	71.9
C-H	COc1cnc([CH]N)o1 + hydrogen atom, [H]	79.2
C-H	[CH2]Oc1cnc(CN)o1 + hydrogen atom, [H]	99.4
N-H	COc1cnc(C[NH])o1 + hydrogen atom, [H]	100.8
C-C	COc1cn[c]o1 + [CH2]N	105.1
C-O	methoxy radical, C[O] + NCc1nc[c]o1	109.1
C-H	COc1[c]nc(CN)o1 + hydrogen atom, [H]	119.9

COc1cnc(Cl)nc1OCC1COCS1:

bond	radicals formed	enthalpy of homolysis (kcal/mol)
C-O	methyl radical, [CH3] + [O]c1cnc(Cl)nc1OCC1COCS1	63.3
C-O	COc1cnc(Cl)nc1[O] + [CH2]C1COCS1	73.0
C-C	[CH2]Oc1nc(Cl)ncc1OC + [CH]1COCS1	83.5
C-H	COc1cnc(Cl)nc1OC[C]1COCS1 + hydrogen atom, [H]	92.6
C-H	COc1cnc(Cl)nc1OCC1CO[CH]S1 + hydrogen atom, [H]	92.7
C-Cl	COc1cn[c]nc1OCC1COCS1 + chlorine atom, [Cl]	94.2
C-H	COc1cnc(Cl)nc1OCC1[CH]OCS1 + hydrogen atom, [H]	96.7
C-H	COc1cnc(Cl)nc1O[CH]C1COCS1 + hydrogen atom, [H]	98.3
C-H	[CH2]Oc1cnc(Cl)nc1OCC1COCS1 + hydrogen atom, [H]	98.5
C-O	methoxy radical, C[O] + Clc1nc[c]c(OCC2COCS2)n1	102.0
C-O	COc1[c]nc(Cl)nc1 + [O]CC1COCS1	103.5
C-H	COc1[c]nc(Cl)nc1OCC1COCS1 + hydrogen atom, [H]	107.8

COc1cnc(Cn2ccnc2C(C)(C)C(Cl)C#N)c(CO)c1:

bond	radicals formed	enthalpy of homolysis (kcal/mol)
C-O	methyl radical, [CH3] + CC(C)(c1nccn1Cc1ncc([O])cc1CO)C(Cl)C#N	66.1
C-N	[CH2]c1ncc(OC)cc1CO + CC(C)(C1=NC=C[N]1)C(Cl)C#N	68.3
C-C	COc1cnc(Cn2ccnc2[C](C)C)c(CO)c1 + N#C[CH]Cl	71.2
C-Cl	COc1cnc(Cn2ccnc2C(C)(C)[CH]C#N)c(CO)c1 + chlorine atom, [Cl]	72.7
C-C	COc1cnc(Cn2ccnc2[C](C)C(Cl)C#N)c(CO)c1 + methyl radical, [CH3]	76.8
C-O	[CH2]c1cc(OC)cnc1Cn1ccnc1C(C)(C)C(Cl)C#N + hydroxyl radical, [OH]	85.5
C-H	COc1cnc(Cn2ccnc2C(C)(C)C(Cl)C#N)c([CH]O)c1 + hydrogen atom, [H]	88.8
C-H	COc1cnc([CH]n2ccnc2C(C)(C)C(Cl)C#N)c(CO)c1 + hydrogen atom, [H]	89.5
C-H	COc1cnc(Cn2ccnc2C(C)(C)[C](Cl)C#N)c(CO)c1 + hydrogen atom, [H]	92.3
C-H	[CH2]Oc1cnc(Cn2ccnc2C(C)(C)C(Cl)C#N)c(CO)c1 + hydrogen atom, [H]	98.2
C-C	COc1cn[c]c(CO)c1 + [CH2]n1ccnc1C(C)(C)C(Cl)C#N	99.3
C-C	COc1c[c]c(Cn2ccnc2C(C)(C)C(Cl)C#N)nc1 + [CH2]O	101.3
C-H	[CH2]C(C)(c1nccn1Cc1ncc(OC)cc1CO)C(Cl)C#N + hydrogen atom, [H]	101.4
C-O	methoxy radical, C[O] + CC(C)(c1nccn1Cc1nc[c]cc1CO)C(Cl)C#N	102.1
C-C	COc1cnc(Cn2[c]ncc2)c(CO)c1 + C[C](C)C(Cl)C#N	104.9
O-H	COc1cnc(Cn2ccnc2C(C)(C)C(Cl)C#N)c(C[O])c1 + hydrogen atom, [H]	107.8
C-H	COc1[c]nc(Cn2ccnc2C(C)(C)C(Cl)C#N)c(CO)c1 + hydrogen atom, [H]	108.4
C-H	COc1[c]c(CO)c(Cn2ccnc2C(C)(C)C(Cl)C#N)nc1 + hydrogen atom, [H]	112.6
C-C	COc1cnc(Cn2ccnc2C(C)(C)[CH]Cl)c(CO)c1 + [C]#N	115.4
C-H	COc1cnc(Cn2c[c]nc2C(C)(C)C(Cl)C#N)c(CO)c1 + hydrogen atom, [H]	117.5
C-H	COc1cnc(Cn2[c]cnc2C(C)(C)C(Cl)C#N)c(CO)c1 + hydrogen atom, [H]	119.6

COc1cnc(NO)o1:

bond	radicals formed	enthalpy of homolysis (kcal/mol)
N-O	COc1cnc([NH])o1 + hydroxyl radical, [OH]	39.6
C-O	methyl radical, [CH3] + [O]c1cnc(NO)o1	42.7
N-H	COc1cnc([N]O)o1 + hydrogen atom, [H]	74.0
O-H	COc1cnc(N[O])o1 + hydrogen atom, [H]	75.8
C-N	COc1cn[c]o1 + [NH]O	91.9
C-H	[CH2]Oc1cnc(NO)o1 + hydrogen atom, [H]	101.3
C-O	methoxy radical, C[O] + ONc1nc[c]o1	109.4
C-H	COc1[c]nc(NO)o1 + hydrogen atom, [H]	120.2

COc1cnc2scnc2c1N(C)c1ccccc1:

bond	radicals formed	enthalpy of homolysis (kcal/mol)
C-O	methyl radical, [CH3] + CN(c1ccccc1)c1c([O])cnc2scnc12	57.4
C-N	COc1cnc2scnc2c1[N]c1ccccc1 + methyl radical, [CH3]	68.0
C-N	COc1[c]c2ncsc2nc1 + C[N]c1ccccc1	85.6
C-N	C[N]c1c(OC)cnc2scnc12 + phenyl radical, [c]1ccccc1	86.8
C-H	[CH2]N(c1ccccc1)c1c(OC)cnc2scnc12 + hydrogen atom, [H]	91.8
C-H	[CH2]Oc1cnc2scnc2c1N(C)c1ccccc1 + hydrogen atom, [H]	97.5
C-O	methoxy radical, C[O] + CN(c1ccccc1)c1[c]cnc2scnc12	97.8
C-H	COc1[c]nc2scnc2c1N(C)c1ccccc1 + hydrogen atom, [H]	107.0
C-H	COc1cnc2s[c]nc2c1N(C)c1ccccc1 + hydrogen atom, [H]	109.9
C-H	COc1cnc2scnc2c1N(C)c1c[c]ccc1 + hydrogen atom, [H]	112.4
C-H	COc1cnc2scnc2c1N(C)c1[c]cccc1 + hydrogen atom, [H]	112.8
C-H	COc1cnc2scnc2c1N(C)c1cc[c]cc1 + hydrogen atom, [H]	113.8